**Torsional energies, calculated (gas phase, the rest relaxed at each angle, atoms numbered as in the SMILES, hydrogens last, ±0.1 kcal/mol)**

C[C@@H](N)F

C1-C2-N3-H9 angle (degrees),relative energy (kcal/mol)
-165,4.3
-150,4.1
-135,3.9
-120,4.0
-105,4.3
-90,4.5
-75,4.9
-60,5.5
-45,6.2
-30,6.8
-15,6.8
0,5.6
15,3.4
30,1.5
45,0.3
60,0.0
75,0.7
90,2.3
105,4.3
120,6.0
135,6.6
150,6.1
165,5.4
180,4.7

N#C/C=C/c1ccc([N+](=O)[O-])cc1

C7-C8-N9-O10 angle (degrees),relative energy (kcal/mol)
-165,0.2
-150,0.9
-135,2.1
-120,3.6
-105,4.9
-90,5.4
-75,4.9
-60,3.6
-45,2.1
-30,0.9
-15,0.2
0,0.0
15,0.2
30,0.9
45,2.1
60,3.6
75,4.9
90,5.4
105,4.9
120,3.6
135,2.1
150,0.9
165,0.2
180,0.0